Calculated positions (Å), relaxed molecules. Atoms in the order of the SMILES, hydrogens last

atom x y z
C1 0.224 2.915 0.169
C2 0.548 2.549 1.409
O3 0.165 1.445 2.094
C4 -0.711 0.526 1.435
C5 -1.277 -0.352 2.533
C6 0.032 -0.280 0.415
C7 -0.410 -0.493 -0.830
C8 0.259 -1.321 -1.831
C9 -0.285 -1.458 -3.049
C10 1.549 -1.989 -1.463
H11 -0.391 2.325 -0.490
H12 0.617 3.850 -0.200
H13 1.190 3.161 2.028
H14 -1.516 1.089 0.953
H15 -1.982 -1.065 2.113
H16 -0.473 -0.902 3.021
H17 -1.782 0.259 3.278
H18 0.956 -0.729 0.764
H19 -1.335 -0.020 -1.145
H20 0.188 -2.062 -3.811
H21 -1.215 -0.968 -3.302
H22 2.299 -1.252 -1.173
H23 1.413 -2.662 -0.616
H24 1.937 -2.565 -2.300

Bonds of each atom but hydrogen, with their lengths:
C1: C2 1.333, H11 1.077, H12 1.079
C2: C1 1.333, O3 1.355, H13 1.082
O3: C2 1.355, C4 1.430
C4: O3 1.430, C5 1.516, C6 1.497, H14 1.094
C5: C4 1.516, H15 1.087, H16 1.090, H17 1.088
C6: C4 1.497, C7 1.338, H18 1.085
C7: C6 1.338, C8 1.461, H19 1.086
C8: C7 1.461, C9 1.341, C10 1.499
C9: C8 1.341, H20 1.081, H21 1.081
C10: C8 1.499, H22 1.091, H23 1.090, H24 1.088

Double bonds: C1=C2, C6=C7, C8=C9

SMILES: C=CO[C@H](C)/C=C/C(=C)C

---

atom x y z
C1 -1.648 -3.696 2.966
C2 -1.470 -2.568 2.582
C3 -1.283 -1.211 2.070
C4 -1.841 -1.085 0.653
S5 -1.717 0.593 0.007
C6 -0.007 0.586 -0.472
O7 0.719 -0.363 -0.306
C8 0.435 1.880 -1.122
C9 1.922 1.926 -1.316
C10 2.530 1.483 -2.562
O11 2.376 2.879 -2.276
H12 -1.795 -4.686 3.317
H13 -1.783 -0.499 2.728
H14 -0.222 -0.964 2.061
H15 -1.309 -1.745 -0.027
H16 -2.900 -1.334 0.632
H17 -0.064 1.969 -2.089
H18 0.094 2.719 -0.513
H19 2.521 1.881 -0.414
H20 1.892 1.108 -3.355
H21 3.551 1.126 -2.562

Bonds of each atom but hydrogen, with their lengths:
C1: C2 1.205, H12 1.061
C2: C1 1.205, C3 1.462
C3: C2 1.462, C4 1.528, H13 1.091, H14 1.089
C4: C3 1.528, S5 1.802, H15 1.087, H16 1.088
S5: C4 1.802, C6 1.776
C6: S5 1.776, O7 1.206, C8 1.514
O7: C6 1.206
C8: C6 1.514, C9 1.500, H17 1.092, H18 1.091
C9: C8 1.500, C10 1.455, O11 1.427, H19 1.084
C10: C9 1.455, O11 1.433, H20 1.085, H21 1.082
O11: C9 1.427, C10 1.433

Double bond: C6=O7
Triple bond: C1#C2

SMILES: C#CCCSC(=O)C[C@H]1CO1

---

atom x y z
F1 -2.942 2.233 -2.733
C2 -2.956 0.901 -2.808
F3 -2.501 0.563 -4.021
F4 -4.237 0.513 -2.755
C5 -2.145 0.260 -1.721
C6 -1.952 -1.121 -1.755
C7 -1.217 -1.738 -0.761
C8 -0.658 -0.993 0.287
C9 0.133 -1.662 1.348
S10 0.308 -3.280 1.440
C11 0.822 -0.779 2.365
C12 1.910 0.021 1.729
C13 2.903 -0.292 0.859
C14 3.614 0.926 0.606
C15 2.996 1.881 1.340
O16 1.950 1.349 2.033
C17 -0.861 0.392 0.304
C18 -1.603 1.015 -0.693
H19 -2.372 -1.705 -2.562
H20 -1.058 -2.805 -0.783
H21 1.217 -1.414 3.156
H22 0.106 -0.089 2.817
H23 3.098 -1.266 0.448
H24 4.465 1.067 -0.036
H25 3.165 2.932 1.480
H26 -0.437 1.004 1.085
H27 -1.748 2.084 -0.669

Bonds of each atom but hydrogen, with their lengths:
F1: C2 1.334
C2: F1 1.334, F3 1.339, F4 1.340, C5 1.500
F3: C2 1.339
F4: C2 1.340
C5: C2 1.500, C6 1.395, C18 1.386
C6: C5 1.395, C7 1.382, H19 1.081
C7: C6 1.382, C8 1.402, H20 1.079
C8: C7 1.402, C9 1.483, C17 1.400
C9: C8 1.483, S10 1.630, C11 1.513
S10: C9 1.630
C11: C9 1.513, C12 1.493, H21 1.089, H22 1.092
C12: C11 1.493, C13 1.357, O16 1.363
C13: C12 1.357, C14 1.433, H23 1.075
C14: C13 1.433, C15 1.354, H24 1.075
C15: C14 1.354, O16 1.363, H25 1.074
O16: C12 1.363, C15 1.363
C17: C8 1.400, C18 1.390, H26 1.079
C18: C5 1.386, C17 1.390, H27 1.079

Double bond: C9=S10
Aromatic bonds: C5:C6, C5:C18, C6:C7, C7:C8, C8:C17, C12:C13, C12:O16, C13:C14, C14:C15, C15:O16, C17:C18

SMILES: FC(F)(F)c1ccc(C(=S)Cc2ccco2)cc1

---

atom x y z
C1 2.325 -0.840 -0.983
S2 2.823 0.404 0.217
C3 1.294 1.380 0.265
C4 0.157 0.633 0.872
C5 -0.879 0.208 0.147
N6 -1.908 -0.574 0.686
N7 -3.127 -0.638 0.050
O8 -3.170 -0.320 -1.123
O9 -4.048 -1.055 0.733
H10 3.163 -1.523 -1.096
H11 1.457 -1.395 -0.633
H12 2.109 -0.381 -1.945
H13 1.050 1.711 -0.745
H14 1.543 2.260 0.857
H15 0.228 0.392 1.926
H16 -0.989 0.400 -0.909
H17 -2.032 -0.661 1.681

Bonds of each atom but hydrogen, with their lengths:
C1: S2 1.799, H10 1.087, H11 1.088, H12 1.088
S2: C1 1.799, C3 1.815
C3: S2 1.815, C4 1.490, H13 1.091, H14 1.089
C4: C3 1.490, C5 1.334, H15 1.084
C5: C4 1.334, N6 1.400, H16 1.079
N6: C5 1.400, N7 1.376, H17 1.006
N7: N6 1.376, O8 1.216, O9 1.220
O8: N7 1.216
O9: N7 1.220

Double bonds: C4=C5, N7=O8

SMILES: CSC/C=C/N[N+](=O)[O-]

---

atom x y z
O1 1.109 1.304 -0.914
C2 0.519 0.252 -1.060
C3 0.415 -0.401 -2.422
C4 1.538 0.007 -3.336
F5 2.699 -0.544 -2.894
F6 1.310 -0.486 -4.581
C7 -0.160 -0.455 0.081
C8 -0.219 0.383 1.349
O9 1.071 0.670 1.847
C10 -0.943 -0.367 2.429
C11 -1.899 0.300 3.302
O12 -2.346 -0.519 2.211
H13 -0.535 -0.094 -2.866
H14 0.401 -1.487 -2.334
H15 1.680 1.082 -3.406
H16 -1.166 -0.750 -0.228
H17 0.395 -1.380 0.272
H18 -0.771 1.305 1.138
H19 1.513 1.187 1.167
H20 -0.438 -1.258 2.789
H21 -2.073 1.360 3.175
H22 -2.100 -0.107 4.283

Bonds of each atom but hydrogen, with their lengths:
O1: C2 1.215
C2: O1 1.215, C3 1.514, C7 1.504
C3: C2 1.514, C4 1.504, H13 1.093, H14 1.090
C4: C3 1.504, F5 1.359, F6 1.358, H15 1.087
F5: C4 1.359
F6: C4 1.358
C7: C2 1.504, C8 1.521, H16 1.093, H17 1.096
C8: C7 1.521, O9 1.412, C10 1.501, H18 1.095
O9: C8 1.412, H19 0.962
C10: C8 1.501, C11 1.456, O12 1.428, H20 1.086
C11: C10 1.456, O12 1.436, H21 1.082, H22 1.081
O12: C10 1.428, C11 1.436

Double bond: O1=C2

SMILES: O=C(CC(F)F)C[C@H](O)[C@H]1CO1

---

atom x y z
C1 -0.571 0.974 -2.905
C2 0.110 1.121 -1.559
C3 -0.236 0.023 -0.586
O4 -1.008 -0.888 -0.909
C5 0.365 0.074 0.732
C6 0.085 -0.891 1.639
O7 -0.726 -1.915 1.407
C8 0.647 -0.939 3.023
F9 1.481 0.129 3.258
H10 -0.290 0.038 -3.382
H11 -0.292 1.796 -3.562
H12 -1.653 0.972 -2.793
H13 1.198 1.132 -1.660
H14 -0.149 2.069 -1.081
H15 1.036 0.873 1.001
H16 -1.043 -1.792 0.474
H17 1.212 -1.862 3.154
H18 -0.167 -0.916 3.747

Bonds of each atom but hydrogen, with their lengths:
C1: C2 1.516, H10 1.087, H11 1.089, H12 1.088
C2: C1 1.516, C3 1.507, H13 1.093, H14 1.093
C3: C2 1.507, O4 1.237, C5 1.449
O4: C3 1.237
C5: C3 1.449, C6 1.354, H15 1.077
C6: C5 1.354, O7 1.327, C8 1.495
O7: C6 1.327, H16 0.993
C8: C6 1.495, F9 1.375, H17 1.090, H18 1.090
F9: C8 1.375

Double bonds: C3=O4, C5=C6

SMILES: CCC(=O)/C=C(\O)CF

---

atom x y z
C1 -3.039 1.596 -2.584
C2 -2.464 1.936 -1.431
C3 -3.222 1.993 -0.137
C4 -1.011 2.311 -1.354
O5 -0.434 2.302 -2.641
C6 -0.217 1.394 -0.421
O7 1.114 1.895 -0.476
C8 -0.284 -0.074 -0.844
C9 0.568 -0.932 0.046
C10 1.883 -1.242 -0.302
C11 2.693 -1.982 0.550
C12 2.188 -2.424 1.767
C13 3.076 -3.180 2.709
F14 3.782 -2.351 3.494
F15 2.380 -3.982 3.521
F16 3.963 -3.941 2.058
C17 0.878 -2.128 2.131
C18 0.079 -1.386 1.273
H19 -2.471 1.571 -3.502
H20 -4.091 1.350 -2.622
H21 -4.287 1.852 -0.308
H22 -3.077 2.954 0.360
H23 -2.889 1.221 0.560
H24 -0.943 3.319 -0.924
H25 0.507 2.450 -2.509
H26 -0.606 1.498 0.597
H27 1.681 1.312 0.036
H28 -1.324 -0.399 -0.800
H29 0.043 -0.148 -1.881
H30 2.271 -0.913 -1.258
H31 3.708 -2.224 0.267
H32 0.488 -2.482 3.073
H33 -0.942 -1.163 1.554

Bonds of each atom but hydrogen, with their lengths:
C1: C2 1.333, H19 1.080, H20 1.081
C2: C1 1.333, C3 1.501, C4 1.503
C3: C2 1.501, H21 1.088, H22 1.092, H23 1.092
C4: C2 1.503, O5 1.410, C6 1.530, H24 1.098
O5: C4 1.410, H25 0.962
C6: C4 1.530, O7 1.423, C8 1.529, H26 1.095
O7: C6 1.423, H27 0.961
C8: C6 1.529, C9 1.501, H28 1.090, H29 1.090
C9: C8 1.501, C10 1.395, C18 1.397
C10: C9 1.395, C11 1.389, H30 1.083
C11: C10 1.389, C12 1.390, H31 1.081
C12: C11 1.390, C13 1.499, C17 1.391
C13: C12 1.499, F14 1.342, F15 1.337, F16 1.338
F14: C13 1.342
F15: C13 1.337
F16: C13 1.338
C17: C12 1.391, C18 1.387, H32 1.079
C18: C9 1.397, C17 1.387, H33 1.082

Double bond: C1=C2
Aromatic bonds: C9:C10, C9:C18, C10:C11, C11:C12, C12:C17, C17:C18

SMILES: C=C(C)[C@H](O)[C@H](O)Cc1ccc(C(F)(F)F)cc1

---

atom x y z
N1 0.308 2.801 -1.577
C2 0.260 1.605 -0.859
C3 -0.913 1.016 -0.548
C4 -1.139 -0.113 0.356
C5 -0.366 -0.348 1.499
C6 -0.619 -1.430 2.331
C7 -1.667 -2.290 2.033
Cl8 -1.985 -3.642 3.069
C9 -2.471 -2.071 0.924
C10 -2.203 -0.986 0.100
C11 1.610 1.124 -0.465
C12 2.536 0.641 -1.559
C13 1.977 -0.324 -0.554
H14 1.087 2.866 -2.211
H15 -0.561 3.075 -2.007
H16 -1.806 1.428 -1.008
H17 0.434 0.332 1.752
H18 -0.018 -1.602 3.212
H19 -3.289 -2.742 0.709
H20 -2.829 -0.816 -0.767
H21 2.089 1.702 0.316
H22 3.580 0.909 -1.494
H23 2.135 0.589 -2.562
H24 1.211 -1.004 -0.892
H25 2.641 -0.721 0.199

Bonds of each atom but hydrogen, with their lengths:
N1: C2 1.396, H14 1.006, H15 1.008
C2: N1 1.396, C3 1.349, C11 1.486
C3: C2 1.349, C4 1.464, H16 1.086
C4: C3 1.464, C5 1.400, C10 1.400
C5: C4 1.400, C6 1.388, H17 1.080
C6: C5 1.388, C7 1.388, H18 1.080
C7: C6 1.388, Cl8 1.733, C9 1.387
Cl8: C7 1.733
C9: C7 1.387, C10 1.389, H19 1.080
C10: C4 1.400, C9 1.389, H20 1.083
C11: C2 1.486, C12 1.512, C13 1.496, H21 1.083
C12: C11 1.512, C13 1.501, H22 1.080, H23 1.081
C13: C11 1.496, C12 1.501, H24 1.079, H25 1.080

Double bond: C2=C3
Aromatic bonds: C4:C5, C4:C10, C5:C6, C6:C7, C7:C9, C9:C10

SMILES: N/C(=C/c1ccc(Cl)cc1)C1CC1